# Computed tautomers (isolated molecules, 298.15 K, ±1.7 kJ/mol)

| tautomer A | tautomer B | ΔH (A to B) (kJ/mol) | ΔG (A to B) (kJ/mol) |
| --- | --- | --- | --- |
| CCc1ccc(O)o1 | CCC1=CCC(=O)O1 | -52.9 | -50.3 |
| C#CC1CCOC1=O | C#CC1=C(O)OCC1 | 66.4 | 65.1 |
| OCc1nnc[nH]1 | OCc1ncn[nH]1 | -24.2 | -24.7 |
| OCc1nnc[nH]1 | OCc1nc[nH]n1 | -22.3 | -21.6 |
| NC(=S)CC(F)F | NC(S)=CC(F)F | 59.5 | 58.0 |
| NC(=S)CC(F)F | N=C(S)CC(F)F | 39.6 | 38.1 |
| CC(=O)N=CC(F)(F)F | C=C(O)N=CC(F)(F)F | 54.4 | 58.5 |
| [N-]=[N+]=NC(=O)CB(O)O | [N-]=[N+]=NC(O)=CB(O)O | 43.2 | 44.6 |
| COC(=O)C=CCC=O | COC(O)=CC=CC=O | 77.9 | 76.7 |
| COC(=O)C=CCC=O | COC(=O)CC=CC=O | -7.5 | -8.7 |
| COC(=O)C=CCC=O | COC(=O)C=CC=CO | 8.4 | 9.2 |
| CN(C)C(O)C(O)C=O | CN(C)C(O)=C(O)CO | 34.7 | 31.8 |
| CN(C)C(O)C(O)C=O | CN(C)C(O)C(O)=CO | 22.6 | 22.8 |
| CN(C)C(O)C(O)C=O | CN(C)C(O)C(=O)CO | -14.7 | -13.3 |
| CN(C)C(O)C(O)C=O | CN(C)C(=O)C(O)CO | -71.1 | -73.2 |